# Computed conformers of CC(=O)NC[C@@H](CCO)c1ccccc1 (isolated molecules, atoms numbered as in the SMILES, hydrogens last, machine-learned potential, ±0.1 kcal/mol)

| conformer | shape | relative energy (kcal/mol) |
| --- | --- | --- |
| 1 | C1-C2-N4-C5 178°; C2-N4-C5-C6 98°; N4-C5-C6-C7 -62°; C5-C6-C7-C8 -77°; C6-C7-C8-O9 57°; hydrogen bond O9-H···O3 1.90 Å | 0.00 |
| 2 | C1-C2-N4-C5 178°; C2-N4-C5-C6 98°; N4-C5-C6-C7 -62°; C5-C6-C7-C8 -78°; C6-C7-C8-O9 58°; hydrogen bond O9-H···O3 1.91 Å | 0.32 |
| 3 | C1-C2-N4-C5 -176°; C2-N4-C5-C6 100°; N4-C5-C6-C7 -65°; C5-C6-C7-C8 -70°; C6-C7-C8-O9 -59° | 3.22 |
| 4 | C1-C2-N4-C5 -177°; C2-N4-C5-C6 76°; N4-C5-C6-C7 61°; C5-C6-C7-C8 -176°; C6-C7-C8-O9 176° | 4.34 |
| 5 | C1-C2-N4-C5 -180°; C2-N4-C5-C6 177°; N4-C5-C6-C7 79°; C5-C6-C7-C8 -53°; C6-C7-C8-O9 -52°; hydrogen bond N4-H···O9 2.06 Å | 4.51 |